Bonds broken and formed (calculated, isolated molecules, 298.15 K, bond dissociation enthalpies in kcal/mol, ±0.7 kcal/mol)

Nc1ccc(C=Cc2ccc(F)cc2)cc1 + hydrogen peroxide, OO → Oc1ccc(F)cc1 + Nc1ccc(C=CO)cc1
Broken: C-C in Nc1ccc(C=Cc2ccc(F)cc2)cc1 117.8, O-O in hydrogen peroxide, OO 50.1
Formed: C-O in Oc1ccc(F)cc1 111.1, C-O in Nc1ccc(C=CO)cc1 109.1
ΔH = 167.9 - 220.2 = -52.3 kcal/mol